Calculated reaction enthalpies from bond strengths (isolated molecules, 298.15 K, bond dissociation enthalpies in kJ/mol, machine-learned potential, ±2 kJ/mol)

COC(C)(O)c1ccc(N)cc1 + O → COO + CC(O)c1ccc(N)cc1
Broken: O-C in COC(C)(O)c1ccc(N)cc1 334.3, O-H in O 496.4
Formed: O-O in COO 184.3, C-H in CC(O)c1ccc(N)cc1 352.3
ΔH = 830.7 - 536.6 = 294.1 kJ/mol